## Acidities (calculated, gas phase, 298.15 K, ±2 kJ/mol)

### CSc1ccc(O)c(C(=O)O)c1

ion formed,atom,deprotonation enthalpy (kJ/mol)
CSc1ccc([O-])c(C(=O)O)c1,O,1353
CSc1ccc(O)c(C(=O)[O-])c1,O,1357

### CSc1ccc([N+](=O)[O-])c(CO)c1

ion formed,atom,deprotonation enthalpy (kJ/mol)
CSc1ccc([N+](=O)[O-])c(C[O-])c1,O,1499

### Cc1cc(CO)ccc1C(=O)O

ion formed,atom,deprotonation enthalpy (kJ/mol)
Cc1cc(CO)ccc1C(=O)[O-],O,1415
Cc1cc(C[O-])ccc1C(=O)O,O,1520

### Cc1cc(N(C)C)ccc1S(C)(=O)=O

ion formed,atom,deprotonation enthalpy (kJ/mol)
[CH2-]S(=O)(=O)c1ccc(N(C)C)cc1C,C,1532

### Cc1cc(O)ccc1S

ion formed,atom,deprotonation enthalpy (kJ/mol)
Cc1cc(O)ccc1[S-],S,1423
Cc1cc([O-])ccc1S,O,1436

### Cc1cc(S(C)(=O)=O)ccc1C(C)(C)C

ion formed,atom,deprotonation enthalpy (kJ/mol)
[CH2-]S(=O)(=O)c1ccc(C(C)(C)C)c(C)c1,C,1526

### Cc1cc(S(C)(=O)=O)ccc1CN

ion formed,atom,deprotonation enthalpy (kJ/mol)
[CH2-]S(=O)(=O)c1ccc(CN)c(C)c1,C,1521
Cc1cc(S(C)(=O)=O)ccc1C[NH-],N,1585

### Cc1cc(S)ccc1C(C)C

ion formed,atom,deprotonation enthalpy (kJ/mol)
Cc1cc([S-])ccc1C(C)C,S,1426